Bond dissociation enthalpies (calculated, isolated molecules, 298.15 K, ±0.6 kcal/mol):

Fc1ccc(-c2cccc(C(F)(F)F)c2)cc1:

bond: radicals formed | bond dissociation enthalpy (kcal/mol)
C-F: [F] + FC(F)(F)c1cccc(-c2cc[c]cc2)c1 | 126.6
C-C: Fc1cc[c]cc1 + FC(F)(F)c1c[c]ccc1 | 119.2
C-C: Fc1ccc(-c2c[c]ccc2)cc1 + F[C](F)F | 110.4
C-F: F[C](F)c1cccc(-c2ccc(F)cc2)c1 + [F] | 119.3
C-H: Fc1[c]cc(-c2cccc(C(F)(F)F)c2)cc1 + [H] | 115.3
C-H: Fc1c[c]c(-c2cccc(C(F)(F)F)c2)cc1 + [H] | 112.9
C-H: Fc1ccc(-c2[c]ccc(C(F)(F)F)c2)cc1 + [H] | 112.9
C-H: Fc1ccc(-c2c[c]cc(C(F)(F)F)c2)cc1 + [H] | 113.3
C-H: Fc1ccc(-c2cc[c]c(C(F)(F)F)c2)cc1 + [H] | 114.6
C-H: Fc1ccc(-c2[c]c(C(F)(F)F)ccc2)cc1 + [H] | 113.9

Fc1cccc(-c2ccco2)c1:

C-F: [F] + [c]1cccc(-c2ccco2)c1 | 126.6
C-C: Fc1c[c]ccc1 + [c]1ccco1 | 127.8
C-H: Fc1[c]ccc(-c2ccco2)c1 + [H] | 115.7
C-H: Fc1c[c]cc(-c2ccco2)c1 + [H] | 113.1
C-H: Fc1cc[c]c(-c2ccco2)c1 + [H] | 113.8
C-H: Fc1cccc(-c2[c]cco2)c1 + [H] | 119.7
C-H: Fc1cccc(-c2c[c]co2)c1 + [H] | 120.1
C-H: Fc1cccc(-c2cc[c]o2)c1 + [H] | 120.1
C-H: Fc1[c]c(-c2ccco2)ccc1 + [H] | 115.5